Effects of one substituent (computed, isolated molecules, 298.15 K, from a machine-learned potential, ±3 kJ/mol):

**Bond dissociation enthalpy**

{"substituent": "silyl", "molecule": "CC(=O)OC(C[SiH3])C(C)C", "product": "[CH2]C(=O)OC(C[SiH3])C(C)C + [H]", "bond_dissociation_enthalpy_kj_per_mol": 412.0}
{"substituent": "phenoxy", "molecule": "CC(=O)OC(COc1ccccc1)C(C)C", "product": "[CH2]C(=O)OC(COc1ccccc1)C(C)C + [H]", "bond_dissociation_enthalpy_kj_per_mol": 412.1}
{"substituent": "H", "molecule": "CC(=O)OC(C)C(C)C", "product": "[CH2]C(=O)OC(C)C(C)C + [H]", "bond_dissociation_enthalpy_kj_per_mol": 412.1}
{"substituent": "isopropyl", "molecule": "CC(=O)OC(CC(C)C)C(C)C", "product": "[CH2]C(=O)OC(CC(C)C)C(C)C + [H]", "bond_dissociation_enthalpy_kj_per_mol": 412.2}
{"substituent": "methyl", "molecule": "CCC(OC(C)=O)C(C)C", "product": "[CH2]C(=O)OC(CC)C(C)C + [H]", "bond_dissociation_enthalpy_kj_per_mol": 412.4}
{"substituent": "isopropenyl", "molecule": "C=C(C)CC(OC(C)=O)C(C)C", "product": "[CH2]C(=O)OC(CC(=C)C)C(C)C + [H]", "bond_dissociation_enthalpy_kj_per_mol": 413.1}

{"substituent": "propynyl", "molecule": "CC#CC(Br)CCN", "product": "CC#C[CH]Br + [CH2]CN", "bond_dissociation_enthalpy_kj_per_mol": 333.0}
{"substituent": "methoxycarbonyl", "molecule": "COC(=O)C(Br)CCN", "product": "COC(=O)[CH]Br + [CH2]CN", "bond_dissociation_enthalpy_kj_per_mol": 357.1}
{"substituent": "carboxy", "molecule": "NCCC(Br)C(=O)O", "product": "[CH2]CN + O=C(O)[CH]Br", "bond_dissociation_enthalpy_kj_per_mol": 357.6}
{"substituent": "cyclobutyl", "molecule": "NCCC(Br)C1CCC1", "product": "[CH2]CN + Br[CH]C1CCC1", "bond_dissociation_enthalpy_kj_per_mol": 375.3}
{"substituent": "methyl", "molecule": "CC(Br)CCN", "product": "C[CH]Br + [CH2]CN", "bond_dissociation_enthalpy_kj_per_mol": 376.4}
{"substituent": "methoxy", "molecule": "COC(Br)CCN", "product": "CO[CH]Br + [CH2]CN", "bond_dissociation_enthalpy_kj_per_mol": 379.4}
{"substituent": "H", "molecule": "NCCCBr", "product": "[CH2]CN + [CH2]Br", "bond_dissociation_enthalpy_kj_per_mol": 379.6}
{"substituent": "acetamido", "molecule": "CC(=O)NC(Br)CCN", "product": "CC(=O)N[CH]Br + [CH2]CN", "bond_dissociation_enthalpy_kj_per_mol": 380.5}
{"substituent": "methoxymethyl", "molecule": "COCC(Br)CCN", "product": "COC[CH]Br + [CH2]CN", "bond_dissociation_enthalpy_kj_per_mol": 382.7}

**Deprotonation enthalpy**

{"substituent": "nitro", "molecule": "O=C(OC[N+](=O)[O-])c1cccc(CO)c1", "product": "O=C(O[CH-][N+](=O)[O-])c1cccc(CO)c1", "deprotonation_enthalpy_kj_per_mol": 1459.4}
{"substituent": "formyl", "molecule": "O=CCOC(=O)c1cccc(CO)c1", "product": "O=C[CH-]OC(=O)c1cccc(CO)c1", "deprotonation_enthalpy_kj_per_mol": 1469.9}
{"substituent": "acetyl", "molecule": "CC(=O)COC(=O)c1cccc(CO)c1", "product": "CC(=O)[CH-]OC(=O)c1cccc(CO)c1", "deprotonation_enthalpy_kj_per_mol": 1483.2}
{"substituent": "carboxy", "molecule": "O=C(O)COC(=O)c1cccc(CO)c1", "product": "O=C(O)[CH-]OC(=O)c1cccc(CO)c1", "deprotonation_enthalpy_kj_per_mol": 1495.2}
{"substituent": "methylsulfonyl", "molecule": "CS(=O)(=O)COC(=O)c1cccc(CO)c1", "product": "CS(=O)(=O)[CH-]OC(=O)c1cccc(CO)c1", "deprotonation_enthalpy_kj_per_mol": 1499.1}
{"substituent": "cyano", "molecule": "N#CCOC(=O)c1cccc(CO)c1", "product": "N#C[CH-]OC(=O)c1cccc(CO)c1", "deprotonation_enthalpy_kj_per_mol": 1503.7}
{"substituent": "methoxycarbonyl", "molecule": "COC(=O)COC(=O)c1cccc(CO)c1", "product": "COC(=O)[CH-]OC(=O)c1cccc(CO)c1", "deprotonation_enthalpy_kj_per_mol": 1511.6}
{"substituent": "carbamoyl", "molecule": "NC(=O)COC(=O)c1cccc(CO)c1", "product": "NC(=O)[CH-]OC(=O)c1cccc(CO)c1", "deprotonation_enthalpy_kj_per_mol": 1522.9}